# Reaction energies (computed, isolated molecules, 298.15 K, ±0.5 to 1.1 kcal/mol)

| reaction | ΔH (kcal/mol) | ΔG (kcal/mol) |
| --- | --- | --- |
| CCC1(F)CCCCC(B(O)O)NC1 + ClCl -> OB(O)C1CCCCC(F)(CCCl)CN1 + Cl | -26.1 | -25.8 |
| CC(CF)OC(=O)CN(C)C + C -> CC(CF)OC=O + CCN(C)C | 8.0 | 5.9 |
| C#CCC(C)=NC + [H][H] -> C=CCC(C)=NC | -40.5 | -31.7 |
| C=CC(Br)OC(=O)CCc1ccccc1 + BrBr -> O=C(CCc1ccccc1)OC(Br)C(Br)CBr | -27.4 | -15.0 |
| CC(=O)NC(O)C(=O)OCBr + C -> CC(=O)NC(C)O + O=COCBr | 6.1 | 3.4 |
| OC(c1ccc2ncncc2c1)c1cncc2c1SCC2 + ClCl -> OC(c1ccc2ncnc(Cl)c2c1)c1cncc2c1SCC2 + Cl | -31.6 | -30.9 |
| CS(=O)(=O)OC1CCCC1C1CC1 + N -> NC1CCCC1C1CC1 + CS(=O)(=O)O | 3.2 | 1.4 |
| CP(C)COc1ncc(COc2snc(C=O)c2F)nc1Cl + C -> C=O + Cc1nsc(OCc2cnc(OCP(C)C)c(Cl)n2)c1F | 7.6 | 4.7 |
| NC(=O)C(N)C(=O)OCF + C -> CC(N)=O + NCC(=O)OCF | 4.3 | 0.2 |
| OB(O)C1CN1C(F)(F)F + ClCl -> OB(O)C1(Cl)CN1C(F)(F)F + Cl | -24.2 | -23.8 |
| O=CCS(=O)(=O)NCCc1ccccc1 + O[N+](=O)[O-] -> O=CCS(=O)(=O)NCCc1ccccc1[N+](=O)[O-] + O | -28.4 | -27.3 |
| COc1cccnc1[N+](=O)[O-] + O[N+](=O)[O-] -> COc1c([N+](=O)[O-])ccnc1[N+](=O)[O-] + O | -20.1 | -18.8 |